# Computed conformers (gas phase, atoms numbered as in the SMILES, hydrogens last, ±0.4 kJ/mol)

## Cc1ccc2nnccc2c1O[C@]1(Br)[C@@H](CCO)S[C@H]1CN

conformer,shape,relative energy (kJ/mol)
1,C10-C11-O12-C13 97°; C11-O12-C13-Br14 -108°; C13-C15-C16-C17 -178°; C15-C16-C17-O18 61°; C16-C17-O18-H35 70°,0.0
2,C10-C11-O12-C13 -93°; C11-O12-C13-Br14 113°; C13-C15-C16-C17 -179°; C15-C16-C17-O18 61°; C16-C17-O18-H35 178°,0.4
3,C10-C11-O12-C13 92°; C11-O12-C13-Br14 -115°; C13-C15-C16-C17 178°; C15-C16-C17-O18 61°; C16-C17-O18-H35 -177°,0.5
4,C10-C11-O12-C13 -91°; C11-O12-C13-Br14 114°; C13-C15-C16-C17 178°; C15-C16-C17-O18 -180°; C16-C17-O18-H35 179°,3.8
5,C10-C11-O12-C13 99°; C11-O12-C13-Br14 -58°; C13-C15-C16-C17 -75°; C15-C16-C17-O18 69°; C16-C17-O18-H35 48°,4.3

## Cc1ccc2nnccc2c1O[C@]1(Br)[C@@H](CN)S[C@@H]1CCO

conformer,shape,relative energy (kJ/mol)
1,C10-C11-O12-C13 92°; C11-O12-C13-Br14 74°; C13-C15-C16-N17 -84°; C15-C16-N17-H33 61°; S18-C19-C20-C21 69°,0.0
2,C10-C11-O12-C13 -99°; C11-O12-C13-Br14 55°; C13-C15-C16-N17 175°; C15-C16-N17-H33 -168°; S18-C19-C20-C21 61°,6.1
3,C10-C11-O12-C13 -95°; C11-O12-C13-Br14 36°; C13-C15-C16-N17 177°; C15-C16-N17-H33 54°; S18-C19-C20-C21 179°,6.5
4,C10-C11-O12-C13 -99°; C11-O12-C13-Br14 53°; C13-C15-C16-N17 175°; C15-C16-N17-H33 52°; S18-C19-C20-C21 173°,11.4
5,C10-C11-O12-C13 90°; C11-O12-C13-Br14 73°; C13-C15-C16-N17 85°; C15-C16-N17-H33 -56°; S18-C19-C20-C21 174°,12.6

## C=Cc1ccc([N+](=O)[O-])o1

conformer,shape,relative energy (kJ/mol)
1,C1-C2-C3-C4 -180°; C5-C6-N7-O8 0°,0.0
2,C1-C2-C3-C4 0°; C5-C6-N7-O8 0°,5.1

15
C=Cc1ccc([N+](=O)[O-])o1 conformer 1, 0.0 kJ/mol
C 1.8254 2.1094 -0.3220
C 0.8286 1.8198 0.5206
C 0.0284 0.6199 0.4485
C -1.0131 0.1667 1.2117
C -1.4080 -1.0860 0.6664
C -0.5696 -1.2813 -0.3820
N -0.4872 -2.3666 -1.3073
O -1.2934 -3.2742 -1.1399
O 0.3641 -2.3124 -2.1807
O 0.3061 -0.2752 -0.5409
H 2.0921 1.4389 -1.1258
H 2.3870 3.0242 -0.2147
H 0.5661 2.4955 1.3230
H -1.4389 0.6742 2.0588
H -2.1874 -1.7530 0.9842

15
C=Cc1ccc([N+](=O)[O-])o1 conformer 2, 5.1 kJ/mol
C -2.2532 -0.4806 -1.9348
C -1.1975 -0.9591 -1.2698
C -0.3881 -0.1736 -0.3632
C -0.4110 1.1274 0.0642
C 0.6730 1.2812 0.9675
C 1.2627 0.0588 1.0123
N 2.3991 -0.3893 1.7515
O 2.9428 0.4531 2.4568
O 2.7402 -1.5552 1.6308
O 0.6488 -0.8375 0.2251
H -2.8185 -1.1147 -2.5991
H -2.5738 0.5467 -1.8317
H -0.8922 -1.9901 -1.3861
H -1.1184 1.8801 -0.2343
H 0.9860 2.1530 1.5109